Enthalpies of isomers of C11H9ClO (calculated, gas phase, 298.15 K, from a machine-learned potential, ±0.01 eV)

isomer	enthalpy above the lowest of these (eV)
C=C(C=O)/C=C/c1ccc(Cl)cc1	0.000
C=C(C=O)/C=C\c1ccc(Cl)cc1	0.169